Electron affinities of radicals (computed, isolated molecules, 298.15 K, from a machine-learned potential, ±0.03 eV):

radical: anion; electron affinity (eV)
C#Cc1c(F)ncc(NC([CH2])=O)c1C: C#Cc1c(F)ncc(NC([CH2-])=O)c1C; 2.249
C#Cc1c(F)ncc([N]C(C)=O)c1C: C#Cc1c(F)ncc([N-]C(C)=O)c1C; 3.104
C#Cc1c([N]C=O)c(F)cc(F)c1C(=NOB(O)O)C(F)(F)F: C#Cc1c([N-]C=O)c(F)cc(F)c1C(=NOB(O)O)C(F)(F)F; 3.427
[C]#Cc1c(F)ncc(NC(C)=O)c1C: [C-]#Cc1c(F)ncc(NC(C)=O)c1C; 3.728
C#Cc1c(NC=O)c(F)cc(F)c1C(=NOB([O])O)C(F)(F)F: C#Cc1c(NC=O)c(F)cc(F)c1C(=NOB([O-])O)C(F)(F)F; 4.009
[C]#Cc1c(NC=O)c(F)cc(F)c1C(=NOB(O)O)C(F)(F)F: [C-]#Cc1c(NC=O)c(F)cc(F)c1C(=NOB(O)O)C(F)(F)F; 4.312